Conformers, computed (gas phase, atoms numbered as in the SMILES, hydrogens last, ±0.1 kcal/mol):

C=C(C)CC(=O)[C@@H](O)c1ccc([N+](=O)[O-])cc1:

{"conformer": "1", "shape": "C1-C2-C4-C5 125°; C2-C4-C5-O6 116°; C4-C5-C7-O8 175°; C5-C7-O8-H26 0°; C5-C7-C9-C10 -79°; hydrogen bond O8-H···O6 1.95 Å", "delta_e_kcal_per_mol": 0.00}
{"conformer": "2", "shape": "C1-C2-C4-C5 124°; C2-C4-C5-O6 118°; C4-C5-C7-O8 176°; C5-C7-O8-H26 0°; C5-C7-C9-C10 -77°; hydrogen bond O8-H···O6 1.95 Å", "delta_e_kcal_per_mol": 0.01}
{"conformer": "3", "shape": "C1-C2-C4-C5 -109°; C2-C4-C5-O6 -72°; C4-C5-C7-O8 -179°; C5-C7-O8-H26 -5°; C5-C7-C9-C10 -75°; hydrogen bond O8-H···O6 1.96 Å", "delta_e_kcal_per_mol": 0.14}
{"conformer": "4", "shape": "C1-C2-C4-C5 109°; C2-C4-C5-O6 10°; C4-C5-C7-O8 -178°; C5-C7-O8-H26 -6°; C5-C7-C9-C10 98°; hydrogen bond O8-H···O6 1.96 Å", "delta_e_kcal_per_mol": 1.01}

C=C(C)CC(=O)[C@@H](O)c1ccccc1:

{"conformer": "1", "shape": "C1-C2-C4-C5 121°; C2-C4-C5-O6 113°; C4-C5-C7-O8 175°; C5-C7-O8-H23 1°; C5-C7-C9-C10 105°; hydrogen bond O8-H···O6 1.96 Å", "delta_e_kcal_per_mol": 0.00}
{"conformer": "2", "shape": "C1-C2-C4-C5 115°; C2-C4-C5-O6 99°; C4-C5-C7-O8 174°; C5-C7-O8-H23 0°; C5-C7-C9-C10 105°; hydrogen bond O8-H···O6 1.96 Å", "delta_e_kcal_per_mol": 0.14}
{"conformer": "3", "shape": "C1-C2-C4-C5 -114°; C2-C4-C5-O6 14°; C4-C5-C7-O8 -177°; C5-C7-O8-H23 -5°; C5-C7-C9-C10 100°; hydrogen bond O8-H···O6 1.96 Å", "delta_e_kcal_per_mol": 0.74}
{"conformer": "4", "shape": "C1-C2-C4-C5 111°; C2-C4-C5-O6 2°; C4-C5-C7-O8 179°; C5-C7-O8-H23 -3°; C5-C7-C9-C10 101°; hydrogen bond O8-H···O6 1.96 Å", "delta_e_kcal_per_mol": 0.75}
{"conformer": "5", "shape": "C1-C2-C4-C5 -16°; C2-C4-C5-O6 101°; C4-C5-C7-O8 173°; C5-C7-O8-H23 3°; C5-C7-C9-C10 -77°; hydrogen bond O8-H···O6 1.96 Å", "delta_e_kcal_per_mol": 1.05}

C=C(C)CC(=O)[C@@H](O)c1ccncc1:

{"conformer": "1", "shape": "C1-C2-C4-C5 124°; C2-C4-C5-O6 115°; C4-C5-C7-O8 175°; C5-C7-O8-H23 1°; C5-C7-C9-C10 -79°; hydrogen bond O8-H···O6 1.95 Å", "delta_e_kcal_per_mol": 0.00}
{"conformer": "2", "shape": "C1-C2-C4-C5 -109°; C2-C4-C5-O6 -71°; C4-C5-C7-O8 -179°; C5-C7-O8-H23 -4°; C5-C7-C9-C10 -75°; hydrogen bond O8-H···O6 1.96 Å", "delta_e_kcal_per_mol": 0.26}
{"conformer": "3", "shape": "C1-C2-C4-C5 -113°; C2-C4-C5-O6 12°; C4-C5-C7-O8 -177°; C5-C7-O8-H23 -5°; C5-C7-C9-C10 -83°; hydrogen bond O8-H···O6 1.95 Å", "delta_e_kcal_per_mol": 0.83}
{"conformer": "4", "shape": "C1-C2-C4-C5 115°; C2-C4-C5-O6 -14°; C4-C5-C7-O8 173°; C5-C7-O8-H23 2°; C5-C7-C9-C10 100°; hydrogen bond O8-H···O6 1.96 Å", "delta_e_kcal_per_mol": 0.83}
{"conformer": "5", "shape": "C1-C2-C4-C5 -17°; C2-C4-C5-O6 103°; C4-C5-C7-O8 175°; C5-C7-O8-H23 1°; C5-C7-C9-C10 -83°; hydrogen bond O8-H···O6 1.95 Å", "delta_e_kcal_per_mol": 1.04}

C=C[C@@H](O)C(=O)CC(F)(F)F:

{"conformer": "1", "shape": "C1-C2-C3-O4 -9°; C2-C3-O4-H16 121°; C2-C3-C5-O6 -121°; C3-C5-C7-C8 56°; C5-C7-C8-F9 -71°; hydrogen bond O4-H···O6 1.98 Å", "delta_e_kcal_per_mol": 0.00}
{"conformer": "2", "shape": "C1-C2-C3-O4 128°; C2-C3-O4-H16 123°; C2-C3-C5-O6 -120°; C3-C5-C7-C8 71°; C5-C7-C8-F9 -69°; hydrogen bond O4-H···O6 1.99 Å", "delta_e_kcal_per_mol": 0.02}
{"conformer": "3", "shape": "C1-C2-C3-O4 129°; C2-C3-O4-H16 121°; C2-C3-C5-O6 -118°; C3-C5-C7-C8 83°; C5-C7-C8-F9 55°; hydrogen bond O4-H···O6 2.00 Å", "delta_e_kcal_per_mol": 0.05}
{"conformer": "4", "shape": "C1-C2-C3-O4 -10°; C2-C3-O4-H16 127°; C2-C3-C5-O6 -127°; C3-C5-C7-C8 163°; C5-C7-C8-F9 -57°; hydrogen bond O4-H···O6 1.99 Å", "delta_e_kcal_per_mol": 0.58}
{"conformer": "5", "shape": "C1-C2-C3-O4 -8°; C2-C3-O4-H16 -57°; C2-C3-C5-O6 80°; C3-C5-C7-C8 169°; C5-C7-C8-F9 -58°", "delta_e_kcal_per_mol": 1.63}

C=C[C@@H](O)C(=O)CCCO:

{"conformer": "1", "shape": "C1-C2-C3-O4 6°; C2-C3-O4-H15 72°; C2-C3-C5-O6 15°; C3-C5-C7-C8 124°; C5-C7-C8-C9 -72°; hydrogen bond O4-H···O10 1.95 Å", "delta_e_kcal_per_mol": 0.00}
{"conformer": "2", "shape": "C1-C2-C3-O4 136°; C2-C3-O4-H15 168°; C2-C3-C5-O6 108°; C3-C5-C7-C8 -126°; C5-C7-C8-C9 70°; hydrogen bond O4-H···O10 1.96 Å", "delta_e_kcal_per_mol": 0.08}
{"conformer": "3", "shape": "C1-C2-C3-O4 -8°; C2-C3-O4-H15 127°; C2-C3-C5-O6 -127°; C3-C5-C7-C8 160°; C5-C7-C8-C9 -70°; hydrogen bond O4-H···O6 1.97 Å", "delta_e_kcal_per_mol": 0.13}
{"conformer": "4", "shape": "C1-C2-C3-O4 127°; C2-C3-O4-H15 122°; C2-C3-C5-O6 -118°; C3-C5-C7-C8 133°; C5-C7-C8-C9 -80°; hydrogen bond O4-H···O6 1.97 Å", "delta_e_kcal_per_mol": 0.41}
{"conformer": "5", "shape": "C1-C2-C3-O4 123°; C2-C3-O4-H15 122°; C2-C3-C5-O6 -119°; C3-C5-C7-C8 58°; C5-C7-C8-C9 62°; hydrogen bond O4-H···O6 1.95 Å", "delta_e_kcal_per_mol": 0.71}

C=C[C@@H](O)C(=O)CCF:

{"conformer": "1", "shape": "C1-C2-C3-O4 128°; C2-C3-O4-H14 126°; C2-C3-C5-O6 -122°; C3-C5-C7-C8 140°; C5-C7-C8-F9 -68°; hydrogen bond O4-H···O6 1.99 Å", "delta_e_kcal_per_mol": 0.00}
{"conformer": "2", "shape": "C1-C2-C3-O4 -7°; C2-C3-O4-H14 125°; C2-C3-C5-O6 -124°; C3-C5-C7-C8 148°; C5-C7-C8-F9 -70°; hydrogen bond O4-H···O6 1.99 Å", "delta_e_kcal_per_mol": 0.00}
{"conformer": "3", "shape": "C1-C2-C3-O4 -7°; C2-C3-O4-H14 125°; C2-C3-C5-O6 -126°; C3-C5-C7-C8 167°; C5-C7-C8-F9 -180°; hydrogen bond O4-H···O6 1.98 Å", "delta_e_kcal_per_mol": 0.19}
{"conformer": "4", "shape": "C1-C2-C3-O4 127°; C2-C3-O4-H14 125°; C2-C3-C5-O6 -123°; C3-C5-C7-C8 172°; C5-C7-C8-F9 -179°; hydrogen bond O4-H···O6 1.98 Å", "delta_e_kcal_per_mol": 0.23}